# Computed bond dissociation enthalpy by substituent (gas phase, 298.15 K, ±0.02 eV)

substituent: molecule | product | bond dissociation enthalpy (eV)
- cyclopropyl: COCC(N)CC1CC1 | COC[C](N)CC1CC1 + [H] | 3.934
- cyano: COCC(N)CC#N | COC[C](N)CC#N + [H] | 4.018
- chloromethyl: COCC(N)CCCl | COC[C](N)CCCl + [H] | 3.991
- carboxy: COCC(N)CC(=O)O | COC[C](N)CC(=O)O + [H] | 3.987
- methyl: CCC(N)COC | CC[C](N)COC + [H] | 3.977
- methoxycarbonyl: COCC(N)CC(=O)OC | COC[C](N)CC(=O)OC + [H] | 4.028
- aminomethyl: COCC(N)CCN | COC[C](N)CCN + [H] | 3.913
- ethynyl: C#CCC(N)COC | C#CC[C](N)COC + [H] | 3.993
- dimethylamino: COCC(N)CN(C)C | COC[C](N)CN(C)C + [H] | 3.900
- tert-butyl: COCC(N)CC(C)(C)C | COC[C](N)CC(C)(C)C + [H] | 3.860
- phenyl: COCC(N)Cc1ccccc1 | COC[C](N)Cc1ccccc1 + [H] | 3.957
- acetoxy: COCC(N)COC(C)=O | COC[C](N)COC(C)=O + [H] | 3.903

- H: CC(C)CC=O | C[CH]C + [CH2]C=O | 3.521
- mercapto: CC(CS)CC=O | C[CH]CS + [CH2]C=O | 3.503
- cyano: CC(CC#N)CC=O | C[CH]CC#N + [CH2]C=O | 3.631
- isopropenyl: C=C(C)CC(C)CC=O | C=C(C)C[CH]C + [CH2]C=O | 3.556
- acetamido: CC(=O)NCC(C)CC=O | C[CH]CNC(C)=O + [CH2]C=O | 3.618
- cyclopropyl: CC(CC=O)CC1CC1 | C[CH]CC1CC1 + [CH2]C=O | 3.532
- methylsulfonyl: CC(CC=O)CS(C)(=O)=O | C[CH]CS(C)(=O)=O + [CH2]C=O | 3.488
- ethyl: CCCC(C)CC=O | C[CH]CCC + [CH2]C=O | 3.507
- 4-methoxyphenyl: COc1ccc(CC(C)CC=O)cc1 | C[CH]Cc1ccc(OC)cc1 + [CH2]C=O | 3.577
- silyl: CC(C[SiH3])CC=O | C[CH]C[SiH3] + [CH2]C=O | 3.426
- acetyl: CC(=O)CC(C)CC=O | C[CH]CC(C)=O + [CH2]C=O | 3.540
- ethynyl: C#CCC(C)CC=O | C#CC[CH]C + [CH2]C=O | 3.604